Conformers (calculated, isolated molecules, atoms numbered as in the SMILES, hydrogens last, ±0.004 eV)

C#CN1[C@H](B(O)O)[C@H](S)[C@@]1(OCC)C(C)(C)CCl:

conformer,shape,energy above the lowest (eV)
1,N3-C4-B5-O6 4°; C4-B5-O6-H21 -1°; C4-B5-O7-H22 179°; C4-C8-S9-H24 71°; C8-C10-O11-C12 -83°,0.000
2,N3-C4-B5-O6 -173°; C4-B5-O6-H21 3°; C4-B5-O7-H22 -1°; C4-C8-S9-H24 -162°; C8-C10-O11-C12 -80°,0.149
3,N3-C4-B5-O6 -1°; C4-B5-O6-H21 0°; C4-B5-O7-H22 -3°; C4-C8-S9-H24 73°; C8-C10-O11-C12 -83°,0.151
4,N3-C4-B5-O6 36°; C4-B5-O6-H21 -3°; C4-B5-O7-H22 12°; C4-C8-S9-H24 -74°; C8-C10-O11-C12 -128°,0.162
5,N3-C4-B5-O6 -22°; C4-B5-O6-H21 3°; C4-B5-O7-H22 0°; C4-C8-S9-H24 149°; C8-C10-O11-C12 78°,0.432

C#CN1[C@H](B(O)O)[C@@H](S)[C@]1(OCC)C(C)(C)CCl:

conformer,shape,energy above the lowest (eV)
1,N3-C4-B5-O6 -159°; C4-B5-O6-H21 -179°; C4-B5-O7-H22 0°; C4-C8-S9-H24 -84°; C8-C10-O11-C12 76°,0.000
2,N3-C4-B5-O6 -25°; C4-B5-O6-H21 -180°; C4-B5-O7-H22 176°; C4-C8-S9-H24 -173°; C8-C10-O11-C12 67°,0.233
3,N3-C4-B5-O6 159°; C4-B5-O6-H21 175°; C4-B5-O7-H22 -179°; C4-C8-S9-H24 112°; C8-C10-O11-C12 64°,0.326

O=C/C=N/Cc1ccco1:

conformer,shape,energy above the lowest (eV)
1,O1-C2-C3-N4 179°; C3-N4-C5-C6 -113°; N4-C5-C6-C7 -110°,0.000
2,O1-C2-C3-N4 179°; C3-N4-C5-C6 -108°; N4-C5-C6-C7 -111°,0.001
3,O1-C2-C3-N4 -179°; C3-N4-C5-C6 129°; N4-C5-C6-C7 0°,0.026
4,O1-C2-C3-N4 179°; C3-N4-C5-C6 123°; N4-C5-C6-C7 2°,0.027

CN(/C=C/C(F)F)CCO:

conformer,shape,energy above the lowest (eV)
1,C1-N2-C3-C4 -9°; C3-C4-C5-F6 -124°; C1-N2-C8-C9 79°; N2-C8-C9-O10 59°; C8-C9-O10-H21 -49°,0.000
2,C1-N2-C3-C4 10°; C3-C4-C5-F6 -120°; C1-N2-C8-C9 -142°; N2-C8-C9-O10 58°; C8-C9-O10-H21 -50°,0.041
3,C1-N2-C3-C4 -157°; C3-C4-C5-F6 -124°; C1-N2-C8-C9 -127°; N2-C8-C9-O10 60°; C8-C9-O10-H21 -61°,0.042
4,C1-N2-C3-C4 -6°; C3-C4-C5-F6 -124°; C1-N2-C8-C9 -72°; N2-C8-C9-O10 179°; C8-C9-O10-H21 -179°,0.065
5,C1-N2-C3-C4 -170°; C3-C4-C5-F6 -121°; C1-N2-C8-C9 -99°; N2-C8-C9-O10 -63°; C8-C9-O10-H21 55°,0.076

COc1[nH]nnc1B(O)OC(N)=O:

conformer,shape,energy above the lowest (eV)
1,C1-O2-C3-N4 -175°; N6-C7-B8-O9 -177°; C7-B8-O9-H18 179°; C7-B8-O10-C11 -179°; B8-O10-C11-N12 -180°; hydrogen bond O9-H···O13 1.79 Å,0.000
2,C1-O2-C3-N4 120°; N6-C7-B8-O9 -11°; C7-B8-O9-H18 180°; C7-B8-O10-C11 -179°; B8-O10-C11-N12 178°; hydrogen bond O9-H···O13 1.86 Å,0.178
3,C1-O2-C3-N4 15°; N6-C7-B8-O9 10°; C7-B8-O9-H18 -1°; C7-B8-O10-C11 40°; B8-O10-C11-N12 -159°,0.256
4,C1-O2-C3-N4 0°; N6-C7-B8-O9 0°; C7-B8-O9-H18 0°; C7-B8-O10-C11 179°; B8-O10-C11-N12 -15°; hydrogen bond N12-H···O9 1.96 Å,0.271
5,C1-O2-C3-N4 -171°; N6-C7-B8-O9 -103°; C7-B8-O9-H18 4°; C7-B8-O10-C11 26°; B8-O10-C11-N12 -140°,0.358

CC(C)(C)[C@H]1CN(c2ccccc2)CCO1:

conformer,shape,energy above the lowest (eV)
1,C1-C2-C5-C6 57°; C6-N7-C8-C9 -56°,0.000
2,C1-C2-C5-C6 180°; C6-N7-C8-C9 -141°,0.081
3,C1-C2-C5-C6 -180°; C6-N7-C8-C9 -176°,0.219
4,C1-C2-C5-C6 -55°; C6-N7-C8-C9 -179°,0.241